## Tautomeric equilibria (computed, isolated molecules, 298.15 K, ±0.5 kcal/mol)

| tautomer A | tautomer B | ΔH (A to B) (kcal/mol) | ΔG (A to B) (kcal/mol) | B at equilibrium (%) |
| --- | --- | --- | --- | --- |
| C=C(O)OCN=CCS | CC(=O)OCN=CCS | -24.6 | -25.6 | >99 |
| C=C(O)OCN=CCS(C)(=O)=O | CC(=O)OCN=CCS(C)(=O)=O | -27.3 | -28.7 | >99 |
| C=C(O)OCNC=C[N+](=O)[O-] | CC(=O)OCN=CC[N+](=O)[O-] | -19.6 | -20.9 | >99 |
| CC(=O)OCN=CC=[N+]([O-])O | CC(=O)OCN=CC[N+](=O)[O-] | -5.4 | -6.4 | >99 |
| CC(=O)OCNC=C=[N+]([O-])O | CC(=O)OCN=CC[N+](=O)[O-] | -36.3 | -36.0 | >99 |
| C=C(O)OCN=CC[N+](=O)[O-] | CC(=O)OCN=CC[N+](=O)[O-] | -24.9 | -25.9 | >99 |
| C=C(O)OCN=CCc1ccccc1 | CC(=O)OCN=CCc1ccccc1 | -25.0 | -25.7 | >99 |
| CC(C)(C)CC=NC=C(O)O | CC(C)(C)CC=NCC(=O)O | -15.9 | -15.9 | >99 |
| CC(C)(C)CC=NCC(=N)O | CC(C)(C)CC=NCC(N)=O | -12.4 | -12.7 | >99 |
| CC(C)(C)CC=NC=C(N)O | CC(C)(C)CC=NCC(N)=O | -15.9 | -16.3 | >99 |